Calculated bond dissociation enthalpies (isolated molecules, 298.15 K, from a machine-learned potential, ±2 kJ/mol):

CC(=O)c1cccc(C=O)c1Cl

{"bond": "C-H", "radicals_formed": "CC(=O)c1cc[c]c(C=O)c1Cl + [H]", "bond_dissociation_enthalpy_kj_per_mol": 482}
{"bond": "C-H", "radicals_formed": "CC(=O)c1[c]ccc(C=O)c1Cl + [H]", "bond_dissociation_enthalpy_kj_per_mol": 479}
{"bond": "C-H", "radicals_formed": "CC(=O)c1c[c]cc(C=O)c1Cl + [H]", "bond_dissociation_enthalpy_kj_per_mol": 476}
{"bond": "C-C", "radicals_formed": "CC(=O)c1ccc[c]c1Cl + [CH]=O", "bond_dissociation_enthalpy_kj_per_mol": 409}
{"bond": "C-H", "radicals_formed": "[CH2]C(=O)c1cccc(C=O)c1Cl + [H]", "bond_dissociation_enthalpy_kj_per_mol": 398}
{"bond": "C-C", "radicals_formed": "C[C]=O + O=Cc1ccc[c]c1Cl", "bond_dissociation_enthalpy_kj_per_mol": 396}
{"bond": "C-H", "radicals_formed": "CC(=O)c1cccc([C]=O)c1Cl + [H]", "bond_dissociation_enthalpy_kj_per_mol": 381}
{"bond": "C-Cl", "radicals_formed": "CC(=O)c1[c]c(C=O)ccc1 + [Cl]", "bond_dissociation_enthalpy_kj_per_mol": 377}
{"bond": "C-C", "radicals_formed": "[CH3] + O=[C]c1cccc(C=O)c1Cl", "bond_dissociation_enthalpy_kj_per_mol": 347}

CC(=O)c1cccc(Cl)c1C(C)C

{"bond": "C-H", "radicals_formed": "CC(=O)c1cc[c]c(Cl)c1C(C)C + [H]", "bond_dissociation_enthalpy_kj_per_mol": 478}
{"bond": "C-H", "radicals_formed": "CC(=O)c1c[c]cc(Cl)c1C(C)C + [H]", "bond_dissociation_enthalpy_kj_per_mol": 474}
{"bond": "C-H", "radicals_formed": "CC(=O)c1[c]ccc(Cl)c1C(C)C + [H]", "bond_dissociation_enthalpy_kj_per_mol": 470}
{"bond": "C-H", "radicals_formed": "[CH2]C(C)c1c(Cl)cccc1C(C)=O + [H]", "bond_dissociation_enthalpy_kj_per_mol": 418}
{"bond": "C-H", "radicals_formed": "[CH2]C(=O)c1cccc(Cl)c1C(C)C + [H]", "bond_dissociation_enthalpy_kj_per_mol": 400}
{"bond": "C-C", "radicals_formed": "CC(=O)c1[c]c(Cl)ccc1 + C[CH]C", "bond_dissociation_enthalpy_kj_per_mol": 399}
{"bond": "C-Cl", "radicals_formed": "CC(=O)c1ccc[c]c1C(C)C + [Cl]", "bond_dissociation_enthalpy_kj_per_mol": 386}
{"bond": "C-C", "radicals_formed": "C[C]=O + CC(C)c1[c]cccc1Cl", "bond_dissociation_enthalpy_kj_per_mol": 380}
{"bond": "C-H", "radicals_formed": "C[C](C)c1c(Cl)cccc1C(C)=O + [H]", "bond_dissociation_enthalpy_kj_per_mol": 375}
{"bond": "C-C", "radicals_formed": "[CH3] + CC(C)c1c(Cl)cccc1[C]=O", "bond_dissociation_enthalpy_kj_per_mol": 340}
{"bond": "C-C", "radicals_formed": "C[CH]c1c(Cl)cccc1C(C)=O + [CH3]", "bond_dissociation_enthalpy_kj_per_mol": 320}

CC(C)(C)c1c(C=O)cccc1C(F)(F)F

{"bond": "C-F", "radicals_formed": "CC(C)(C)c1c(C=O)cccc1[C](F)F + [F]", "bond_dissociation_enthalpy_kj_per_mol": 492}
{"bond": "C-H", "radicals_formed": "CC(C)(C)c1c(C=O)[c]ccc1C(F)(F)F + [H]", "bond_dissociation_enthalpy_kj_per_mol": 477}
{"bond": "C-H", "radicals_formed": "CC(C)(C)c1c(C=O)c[c]cc1C(F)(F)F + [H]", "bond_dissociation_enthalpy_kj_per_mol": 476}
{"bond": "C-H", "radicals_formed": "CC(C)(C)c1c(C(F)(F)F)[c]ccc1C=O + [H]", "bond_dissociation_enthalpy_kj_per_mol": 470}
{"bond": "C-H", "radicals_formed": "[CH2]C(C)(C)c1c(C=O)cccc1C(F)(F)F + [H]", "bond_dissociation_enthalpy_kj_per_mol": 404}
{"bond": "C-C", "radicals_formed": "CC(C)(C)c1[c]cccc1C=O + F[C](F)F", "bond_dissociation_enthalpy_kj_per_mol": 397}
{"bond": "C-H", "radicals_formed": "CC(C)(C)c1c([C]=O)cccc1C(F)(F)F + [H]", "bond_dissociation_enthalpy_kj_per_mol": 365}
{"bond": "C-C", "radicals_formed": "CC(C)(C)c1[c]cccc1C(F)(F)F + [CH]=O", "bond_dissociation_enthalpy_kj_per_mol": 356}
{"bond": "C-C", "radicals_formed": "C[C](C)C + O=Cc1[c]c(C(F)(F)F)ccc1", "bond_dissociation_enthalpy_kj_per_mol": 342}
{"bond": "C-C", "radicals_formed": "[CH3] + C[C](C)c1c(C=O)cccc1C(F)(F)F", "bond_dissociation_enthalpy_kj_per_mol": 283}

CC(C)(C)c1c(CO)cccc1C(N)=O

{"bond": "C-H", "radicals_formed": "CC(C)(C)c1c(CO)c[c]cc1C(N)=O + [H]", "bond_dissociation_enthalpy_kj_per_mol": 474}
{"bond": "N-H", "radicals_formed": "CC(C)(C)c1c(CO)cccc1C([NH])=O + [H]", "bond_dissociation_enthalpy_kj_per_mol": 469}
{"bond": "C-H", "radicals_formed": "CC(C)(C)c1c(C(N)=O)[c]ccc1CO + [H]", "bond_dissociation_enthalpy_kj_per_mol": 468}
{"bond": "C-H", "radicals_formed": "CC(C)(C)c1c(CO)[c]ccc1C(N)=O + [H]", "bond_dissociation_enthalpy_kj_per_mol": 466}
{"bond": "O-H", "radicals_formed": "CC(C)(C)c1c(C[O])cccc1C(N)=O + [H]", "bond_dissociation_enthalpy_kj_per_mol": 439}
{"bond": "C-H", "radicals_formed": "[CH2]C(C)(C)c1c(CO)cccc1C(N)=O + [H]", "bond_dissociation_enthalpy_kj_per_mol": 412}
{"bond": "C-N", "radicals_formed": "CC(C)(C)c1c([C]=O)cccc1CO + [NH2]", "bond_dissociation_enthalpy_kj_per_mol": 397}
{"bond": "C-C", "radicals_formed": "CC(C)(C)c1[c]cccc1CO + N[C]=O", "bond_dissociation_enthalpy_kj_per_mol": 373}
{"bond": "C-C", "radicals_formed": "CC(C)(C)c1[c]cccc1C(N)=O + [CH2]O", "bond_dissociation_enthalpy_kj_per_mol": 367}
{"bond": "C-H", "radicals_formed": "CC(C)(C)c1c([CH]O)cccc1C(N)=O + [H]", "bond_dissociation_enthalpy_kj_per_mol": 349}
{"bond": "C-C", "radicals_formed": "C[C](C)C + NC(=O)c1[c]c(CO)ccc1", "bond_dissociation_enthalpy_kj_per_mol": 346}
{"bond": "C-O", "radicals_formed": "[CH2]c1cccc(C(N)=O)c1C(C)(C)C + [OH]", "bond_dissociation_enthalpy_kj_per_mol": 340}
{"bond": "C-C", "radicals_formed": "[CH3] + C[C](C)c1c(CO)cccc1C(N)=O", "bond_dissociation_enthalpy_kj_per_mol": 293}

CC(C)(C)c1cccc(CN)c1S

{"bond": "C-H", "radicals_formed": "CC(C)(C)c1c[c]cc(CN)c1S + [H]", "bond_dissociation_enthalpy_kj_per_mol": 472}
{"bond": "C-H", "radicals_formed": "CC(C)(C)c1cc[c]c(CN)c1S + [H]", "bond_dissociation_enthalpy_kj_per_mol": 470}
{"bond": "C-H", "radicals_formed": "CC(C)(C)c1[c]ccc(CN)c1S + [H]", "bond_dissociation_enthalpy_kj_per_mol": 459}
{"bond": "N-H", "radicals_formed": "CC(C)(C)c1cccc(C[NH])c1S + [H]", "bond_dissociation_enthalpy_kj_per_mol": 424}
{"bond": "C-H", "radicals_formed": "[CH2]C(C)(C)c1cccc(CN)c1S + [H]", "bond_dissociation_enthalpy_kj_per_mol": 415}
{"bond": "C-C", "radicals_formed": "CC(C)(C)c1ccc[c]c1S + [CH2]N", "bond_dissociation_enthalpy_kj_per_mol": 398}
{"bond": "C-C", "radicals_formed": "C[C](C)C + NCc1ccc[c]c1S", "bond_dissociation_enthalpy_kj_per_mol": 393}
{"bond": "C-S", "radicals_formed": "CC(C)(C)c1[c]c(CN)ccc1 + [SH]", "bond_dissociation_enthalpy_kj_per_mol": 349}
{"bond": "C-H", "radicals_formed": "CC(C)(C)c1cccc([CH]N)c1S + [H]", "bond_dissociation_enthalpy_kj_per_mol": 347}
{"bond": "S-H", "radicals_formed": "CC(C)(C)c1cccc(CN)c1[S] + [H]", "bond_dissociation_enthalpy_kj_per_mol": 341}
{"bond": "C-C", "radicals_formed": "[CH3] + C[C](C)c1cccc(CN)c1S", "bond_dissociation_enthalpy_kj_per_mol": 321}
{"bond": "C-N", "radicals_formed": "[CH2]c1cccc(C(C)(C)C)c1S + [NH2]", "bond_dissociation_enthalpy_kj_per_mol": 317}

CC(C)c1c(O)cccc1O

{"bond": "C-H", "radicals_formed": "CC(C)c1c(O)[c]ccc1O + [H]", "bond_dissociation_enthalpy_kj_per_mol": 476}
{"bond": "C-H", "radicals_formed": "CC(C)c1c(O)c[c]cc1O + [H]", "bond_dissociation_enthalpy_kj_per_mol": 473}
{"bond": "C-O", "radicals_formed": "CC(C)c1[c]cccc1O + [OH]", "bond_dissociation_enthalpy_kj_per_mol": 459}
{"bond": "C-H", "radicals_formed": "[CH2]C(C)c1c(O)cccc1O + [H]", "bond_dissociation_enthalpy_kj_per_mol": 427}
{"bond": "C-C", "radicals_formed": "C[CH]C + Oc1[c]c(O)ccc1", "bond_dissociation_enthalpy_kj_per_mol": 423}
{"bond": "C-H", "radicals_formed": "C[C](C)c1c(O)cccc1O + [H]", "bond_dissociation_enthalpy_kj_per_mol": 380}
{"bond": "O-H", "radicals_formed": "CC(C)c1c([O])cccc1O + [H]", "bond_dissociation_enthalpy_kj_per_mol": 357}
{"bond": "C-C", "radicals_formed": "[CH3] + C[CH]c1c(O)cccc1O", "bond_dissociation_enthalpy_kj_per_mol": 322}

CC(C)c1cccc(Br)c1C(C)C

{"bond": "C-H", "radicals_formed": "CC(C)c1cc[c]c(Br)c1C(C)C + [H]", "bond_dissociation_enthalpy_kj_per_mol": 475}
{"bond": "C-H", "radicals_formed": "CC(C)c1c[c]cc(Br)c1C(C)C + [H]", "bond_dissociation_enthalpy_kj_per_mol": 472}
{"bond": "C-H", "radicals_formed": "CC(C)c1[c]ccc(Br)c1C(C)C + [H]", "bond_dissociation_enthalpy_kj_per_mol": 467}
{"bond": "C-H", "radicals_formed": "[CH2]C(C)c1cccc(Br)c1C(C)C + [H]", "bond_dissociation_enthalpy_kj_per_mol": 424}
{"bond": "C-H", "radicals_formed": "[CH2]C(C)c1c(Br)cccc1C(C)C + [H]", "bond_dissociation_enthalpy_kj_per_mol": 415}
{"bond": "C-C", "radicals_formed": "CC(C)c1[c]c(Br)ccc1 + C[CH]C", "bond_dissociation_enthalpy_kj_per_mol": 399}
{"bond": "C-C", "radicals_formed": "C[CH]C + CC(C)c1[c]cccc1Br", "bond_dissociation_enthalpy_kj_per_mol": 394}
{"bond": "C-H", "radicals_formed": "C[C](C)c1cccc(Br)c1C(C)C + [H]", "bond_dissociation_enthalpy_kj_per_mol": 382}
{"bond": "C-H", "radicals_formed": "C[C](C)c1c(Br)cccc1C(C)C + [H]", "bond_dissociation_enthalpy_kj_per_mol": 379}
{"bond": "C-C", "radicals_formed": "C[CH]c1c(Br)cccc1C(C)C + [CH3]", "bond_dissociation_enthalpy_kj_per_mol": 328}
{"bond": "C-Br", "radicals_formed": "CC(C)c1[c]cccc1C(C)C + [Br]", "bond_dissociation_enthalpy_kj_per_mol": 324}
{"bond": "C-C", "radicals_formed": "[CH3] + C[CH]c1cccc(Br)c1C(C)C", "bond_dissociation_enthalpy_kj_per_mol": 319}

CC(C)c1cccc(C#N)c1CN

{"bond": "C-C", "radicals_formed": "CC(C)c1ccc[c]c1CN + [C]#N", "bond_dissociation_enthalpy_kj_per_mol": 561}
{"bond": "C-H", "radicals_formed": "CC(C)c1cc[c]c(C#N)c1CN + [H]", "bond_dissociation_enthalpy_kj_per_mol": 479}
{"bond": "C-H", "radicals_formed": "CC(C)c1c[c]cc(C#N)c1CN + [H]", "bond_dissociation_enthalpy_kj_per_mol": 473}
{"bond": "C-H", "radicals_formed": "CC(C)c1[c]ccc(C#N)c1CN + [H]", "bond_dissociation_enthalpy_kj_per_mol": 468}
{"bond": "C-H", "radicals_formed": "[CH2]C(C)c1cccc(C#N)c1CN + [H]", "bond_dissociation_enthalpy_kj_per_mol": 424}
{"bond": "N-H", "radicals_formed": "CC(C)c1cccc(C#N)c1C[NH] + [H]", "bond_dissociation_enthalpy_kj_per_mol": 422}
{"bond": "C-C", "radicals_formed": "C[CH]C + N#Cc1ccc[c]c1CN", "bond_dissociation_enthalpy_kj_per_mol": 418}
{"bond": "C-C", "radicals_formed": "CC(C)c1[c]c(C#N)ccc1 + [CH2]N", "bond_dissociation_enthalpy_kj_per_mol": 400}
{"bond": "C-H", "radicals_formed": "C[C](C)c1cccc(C#N)c1CN + [H]", "bond_dissociation_enthalpy_kj_per_mol": 377}
{"bond": "C-H", "radicals_formed": "CC(C)c1cccc(C#N)c1[CH]N + [H]", "bond_dissociation_enthalpy_kj_per_mol": 331}
{"bond": "C-C", "radicals_formed": "[CH3] + C[CH]c1cccc(C#N)c1CN", "bond_dissociation_enthalpy_kj_per_mol": 320}
{"bond": "C-N", "radicals_formed": "[CH2]c1c(C#N)cccc1C(C)C + [NH2]", "bond_dissociation_enthalpy_kj_per_mol": 305}